# Isomers, calculated (gas phase, 298.15 K)

## C15H14OS (±0.7 kcal/mol)

isomer: ΔH relative to the lowest isomer listed (kcal/mol)
O=C(CS)c1cccc(Cc2ccccc2)c1: 0.0
C=C(/C=C/c1ccc(OC)cc1)c1cccs1: 34.4

## C5H6F2S (±0.4 kcal/mol)

C=CC(=S)CC(F)F: 0.0
C=C(/C=C/S)C(F)F: 1.9
C=CCC(=S)C(F)F: 8.0
FC(F)C1=C[C@@H](S)C1: 12.7
FC(F)/C=C/C=C/S: 0.4
CS[C@@H]1C=C1C(F)F: 40.1
CSCC#CC(F)F: 24.2
CSC1=C[C@@H]1C(F)F: 31.8

## C9H12F3N5OS2 (±0.3 kcal/mol)

CS/C(=C\[C@@H]1CNCS1)Nc1nn(C(F)(F)F)nc1O: 0.0
CS/C(=C/[C@@H]1CNCS1)Nc1nn(C(F)(F)F)nc1O: 0.5

## C6H4BrNO2 (±0.5 kcal/mol)

O=C(O)c1ncccc1Br: 5.1
O=C(O)c1cccnc1Br: 5.9
O=C(O)c1cc(Br)ccn1: 0.0
O=C(O)c1ccnc(Br)c1: 1.4

## C10H17N3S2 (±0.2 kcal/mol)

CC[C@@H]1CCNC[C@@H]1SCc1cnsn1: 1.8
CC[C@@H]1CCNC[C@H]1SCc1cnsn1: 0.0

## C7H13NSi (±0.19 kcal/mol)

C=CC(C=C)N/C=C\[SiH3]: 1.3
C=CC(C=C)N/C=C/[SiH3]: 0.0

## C13H14N2O3 (±0.3 kcal/mol)

CO/C(Cc1ccc(C#N)cc1)=N\COC(C)=O: 3.4
CO/C(Cc1ccc(C#N)cc1)=N/COC(C)=O: 0.0

## C12H18N4O3S (±0.9 kcal/mol)

O=S(=O)(c1c[nH]nn1)[C@@]12CCNC[C@@H]1CO[C@H]1CC[C@H]12: 40.2
CCOc1nc(SC(=O)OC)nnc1NC1CCCC1: 0.0
CN(C)CCCO[C@@H]1CCO[C@@H](C#Cc2nnno2)S1: 102.0
C[C@@]1(C[C@@H](O)/C=N\O)CCC[C@H](/N=C/c2ncon2)S1: 52.3
O=[N+]([O-])c1ccnn1C[C@@H]1N[C@@H]2CCCO[C@@H]2CCS1: 66.8
CC(=O)[C@@H]1C[C@H](NCn2ccnc2)CSC[C@H]1[N+](=O)[O-]: 47.9
O=S(=O)(N[C@@H]1Cc2nonc2N1)[C@@H]1C[C@H]2CCC[C@H]2C1: 38.7